Computed proton affinities of CC(=O)OCC(C)O (gas phase, 298.15 K, machine-learned potential, ±0.5 kcal/mol)

ion formed: atom; proton affinity (kcal/mol)
- CC(=[OH+])OCC(C)O: O; 201.5
- CC(=O)[OH+]CC(C)O: O; 186.1